Enthalpies of isomers, computed (gas phase, 298.15 K):

C13H11NO2 (±0.03 eV):

isomer: enthalpy above the lowest of these (eV)
- COC(=O)/C=C/C=C/c1ccc(C#N)cc1: 0.000
- O=C(Cc1ccccc1)/N=C/c1ccco1: 0.167
- C=C/C=C/C(=O)OCc1ccc(C#N)cc1: 0.173
- CC(=O)[C@@H](C=O)/C=C/c1ccc(C#N)cc1: 0.255
- C=CCC(=O)C(=O)Cc1ccc(C#N)cc1: 0.325
- O=C(/C=C/c1ccco1)Cc1ccncc1: 0.452
- O=C[C@@H](/C=C/c1ccncc1)c1ccco1: 0.898
- C#CCCC(=O)OCc1ccc(C#N)cc1: 0.904
- C(=C\Oc1ccccc1)/C=N/c1ccco1: 1.131
- N#Cc1ccc(/C=C/C(=O)C[C@@H]2CO2)cc1: 1.156
- C=CO[C@@H](C=O)/C=C/c1ccc(C#N)cc1: 1.243
- C(=C\c1ccco1)/C=N/Oc1ccccc1: 2.024

C13H12ClNS (±0.03 eV):

- Clc1ccc(CSCc2ccncc2)cc1: 0.000
- C/N=C(\Cc1ccc(Cl)cc1)c1cccs1: 0.488
- C=C[C@@H](S/C=C\CCl)c1ccc(C#N)cc1: 1.360

C13H12FNO2 (±0.012 eV):

- C=C(C)[C@@H]1C(=O)NC(=O)[C@H]1c1ccc(F)cc1: 0.000
- C=C(C)[C@@H]1C(=O)NC(=O)[C@@H]1c1ccc(F)cc1: 0.082